Computed bond dissociation enthalpies of N#Cc1cocc1[N+](=O)[O-] (gas phase, 298.15 K, ±0.02 eV)

bond	radicals formed	bond dissociation enthalpy (eV)
C-C	[C]#N + O=[N+]([O-])c1[c]coc1	5.970
C-H	N#Cc1co[c]c1[N+](=O)[O-] + hydrogen atom, [H]	5.352
C-H	N#Cc1[c]occ1[N+](=O)[O-] + hydrogen atom, [H]	5.303
C-N	N#Cc1[c]coc1 + O=[N+][O-]	3.201